Reaction enthalpies from bond strengths, calculated (gas phase, 298.15 K, bond dissociation enthalpies in kJ/mol, ±2 kJ/mol)

C#CCOC(=O)CBr + methane, C → CCOC(=O)CBr + acetylene, C#C
Broken: C-C in C#CCOC(=O)CBr 506.6, C-H in methane, C 438.0
Formed: C-C in CCOC(=O)CBr 379.9, C-H in acetylene, C#C 557.2
ΔH = 944.6 - 937.1 = 7.5 kJ/mol